Computed conformers (gas phase, atoms numbered as in the SMILES, hydrogens last, machine-learned potential, ±0.1 kcal/mol):

C[P@](CC(N)=O)[C@H]1CCC[C@H](Nc2ccccc2)CC1

conformer: shape | energy above the lowest (kcal/mol)
- 1: C1-P2-C3-C4 -162°; P2-C3-C4-N5 -68°; C3-C4-N5-H26 170°; C1-P2-C7-C8 -83°; C10-C11-N12-C13 62° | 0.00
- 2: C1-P2-C3-C4 -55°; P2-C3-C4-N5 -104°; C3-C4-N5-H26 -173°; C1-P2-C7-C8 171°; C10-C11-N12-C13 61° | 0.40
- 3: C1-P2-C3-C4 66°; P2-C3-C4-N5 63°; C3-C4-N5-H26 -171°; C1-P2-C7-C8 39°; C10-C11-N12-C13 85° | 1.02
- 4: C1-P2-C3-C4 -44°; P2-C3-C4-N5 -95°; C3-C4-N5-H26 -17°; C1-P2-C7-C8 168°; C10-C11-N12-C13 85° | 1.68
- 5: C1-P2-C3-C4 172°; P2-C3-C4-N5 -40°; C3-C4-N5-H26 177°; C1-P2-C7-C8 44°; C10-C11-N12-C13 150° | 2.12

C[P@](CC(N)=O)[C@H]1CCC[C@@H](Nc2ccccc2)CC1

- 1: C1-P2-C3-C4 170°; P2-C3-C4-N5 -55°; C3-C4-N5-H26 18°; C1-P2-C7-C8 69°; C10-C11-N12-C13 -64°; hydrogen bond N12-H···O6 2.12 Å | 0.00
- 2: C1-P2-C3-C4 -160°; P2-C3-C4-N5 -69°; C3-C4-N5-H26 14°; C1-P2-C7-C8 -77°; C10-C11-N12-C13 -61° | 0.64
- 3: C1-P2-C3-C4 63°; P2-C3-C4-N5 65°; C3-C4-N5-H26 -16°; C1-P2-C7-C8 161°; C10-C11-N12-C13 -89° | 1.89
- 4: C1-P2-C3-C4 67°; P2-C3-C4-N5 62°; C3-C4-N5-H26 -18°; C1-P2-C7-C8 175°; C10-C11-N12-C13 -84° | 2.01
- 5: C1-P2-C3-C4 -58°; P2-C3-C4-N5 -102°; C3-C4-N5-H26 -172°; C1-P2-C7-C8 -93°; C10-C11-N12-C13 -84° | 2.72

C[P@](CC(N)=O)[C@@H]1CCC[C@H](Nc2ccccc2)CC1

- 1: C1-P2-C3-C4 173°; P2-C3-C4-N5 -47°; C3-C4-N5-H26 18°; C1-P2-C7-C8 -64°; C10-C11-N12-C13 171° | 0.00
- 2: C1-P2-C3-C4 -169°; P2-C3-C4-N5 -64°; C3-C4-N5-H26 16°; C1-P2-C7-C8 59°; C10-C11-N12-C13 172° | 0.04
- 3: C1-P2-C3-C4 173°; P2-C3-C4-N5 -48°; C3-C4-N5-H26 19°; C1-P2-C7-C8 -63°; C10-C11-N12-C13 148° | 0.06
- 4: C1-P2-C3-C4 69°; P2-C3-C4-N5 60°; C3-C4-N5-H26 -18°; C1-P2-C7-C8 -59°; C10-C11-N12-C13 63° | 0.08
- 5: C1-P2-C3-C4 -170°; P2-C3-C4-N5 -65°; C3-C4-N5-H26 18°; C1-P2-C7-C8 60°; C10-C11-N12-C13 148° | 0.73

C[P@](CC(N)=O)[C@@H]1CCC[C@@H](Nc2ccccc2)CC1

- 1: C1-P2-C3-C4 -161°; P2-C3-C4-N5 -69°; C3-C4-N5-H26 170°; C1-P2-C7-C8 47°; C10-C11-N12-C13 -152° | 0.00
- 2: C1-P2-C3-C4 -171°; P2-C3-C4-N5 -65°; C3-C4-N5-H26 17°; C1-P2-C7-C8 -174°; C10-C11-N12-C13 -80° | 0.51
- 3: C1-P2-C3-C4 71°; P2-C3-C4-N5 60°; C3-C4-N5-H26 -20°; C1-P2-C7-C8 -172°; C10-C11-N12-C13 -62° | 0.84
- 4: C1-P2-C3-C4 70°; P2-C3-C4-N5 56°; C3-C4-N5-H26 -172°; C1-P2-C7-C8 177°; C10-C11-N12-C13 -155° | 1.97